# Computed conformers (isolated molecules, atoms numbered as in the SMILES, hydrogens last, from a machine-learned potential, ±0.004 eV)

## CC(=O)[C@H](C=O)/C=C/N(C)C

conformer: shape | energy above the lowest (eV)
1: C1-C2-C4-C5 -148°; C2-C4-C5-O6 124°; C2-C4-C7-C8 -122°; C7-C8-N9-C10 8° | 0.000
2: C1-C2-C4-C5 -150°; C2-C4-C5-O6 129°; C2-C4-C7-C8 34°; C7-C8-N9-C10 -151° | 0.001
3: C1-C2-C4-C5 -111°; C2-C4-C5-O6 118°; C2-C4-C7-C8 -139°; C7-C8-N9-C10 -147° | 0.004
4: C1-C2-C4-C5 -140°; C2-C4-C5-O6 125°; C2-C4-C7-C8 -129°; C7-C8-N9-C10 -148° | 0.004
5: C1-C2-C4-C5 -77°; C2-C4-C5-O6 -3°; C2-C4-C7-C8 -137°; C7-C8-N9-C10 -8° | 0.018

## CC(=O)[C@H](C=O)/C=C\N(C)C

1: C1-C2-C4-C5 -137°; C2-C4-C5-O6 132°; C2-C4-C7-C8 -149°; C7-C8-N9-C10 154° | 0.000
2: C1-C2-C4-C5 -138°; C2-C4-C5-O6 132°; C2-C4-C7-C8 -130°; C7-C8-N9-C10 -66° | 0.016
3: C1-C2-C4-C5 74°; C2-C4-C5-O6 -122°; C2-C4-C7-C8 -39°; C7-C8-N9-C10 -69° | 0.034
4: C1-C2-C4-C5 -121°; C2-C4-C5-O6 130°; C2-C4-C7-C8 -153°; C7-C8-N9-C10 -150° | 0.037
5: C1-C2-C4-C5 -147°; C2-C4-C5-O6 134°; C2-C4-C7-C8 -136°; C7-C8-N9-C10 -20° | 0.047

## C[Si](C)(C)[C@H](NCN)C(=O)O

1: C1-Si2-C5-N6 -44°; Si2-C5-N6-C7 145°; C5-N6-C7-N8 67°; N6-C7-N8-H25 -67°; Si2-C5-C9-O10 -73°; hydrogen bond O11-H···N6 1.92 Å | 0.000
2: C1-Si2-C5-N6 -66°; Si2-C5-N6-C7 163°; C5-N6-C7-N8 -71°; N6-C7-N8-H25 -69°; Si2-C5-C9-O10 99° | 0.002
3: C1-Si2-C5-N6 -68°; Si2-C5-N6-C7 169°; C5-N6-C7-N8 -75°; N6-C7-N8-H25 71°; Si2-C5-C9-O10 93° | 0.009
4: C1-Si2-C5-N6 68°; Si2-C5-N6-C7 152°; C5-N6-C7-N8 -177°; N6-C7-N8-H25 167°; Si2-C5-C9-O10 -74°; hydrogen bond O11-H···N6 1.92 Å | 0.009
5: C1-Si2-C5-N6 171°; Si2-C5-N6-C7 171°; C5-N6-C7-N8 180°; N6-C7-N8-H25 -171°; Si2-C5-C9-O10 93° | 0.036